Computed proton affinities (isolated molecules, 298.15 K, ±0.02 eV)

**CC(=O)NC(C)CCC(N)=O**

| ion formed | atom | proton affinity (eV) |
| --- | --- | --- |
| CC(=O)NC(C)CCC(N)=[OH+] | O | 10.094 |
| CC(=[OH+])NC(C)CCC(N)=O | O | 9.905 |

**C=C(OC(C)=O)C1CO1**

| ion formed | atom | proton affinity (eV) |
| --- | --- | --- |
| C=C(OC(C)=O)C1C[OH+]1 | O | 8.937 |
| C=C(OC(C)=[OH+])C1CO1 | O | 8.887 |
| C=C([OH+]C(C)=O)C1CO1 | O | 8.004 |